Computed conformers (isolated molecules, atoms numbered as in the SMILES, hydrogens last, ±0.1 kcal/mol):

**C(=N/c1cccc2ccccc12)/[C@H]1CCSCC[C@@H]2CC[C@@H]21**

conformer	shape	ΔE (kcal/mol)
1	C1-N2-C3-C4 -71°; N2-C1-C13-C14 120°	0.00
2	C1-N2-C3-C4 -68°; N2-C1-C13-C14 123°	0.01
3	C1-N2-C3-C4 99°; N2-C1-C13-C14 119°	0.46
4	C1-N2-C3-C4 -82°; N2-C1-C13-C14 107°	1.53
5	C1-N2-C3-C4 91°; N2-C1-C13-C14 117°	2.44

**C(=N\c1cccc2ccccc12)/[C@H]1CCSCC[C@H]2CC[C@H]21**

conformer	shape	ΔE (kcal/mol)
1	C1-N2-C3-C4 -53°; N2-C1-C13-C14 -7°	0.00
2	C1-N2-C3-C4 50°; N2-C1-C13-C14 -130°	0.70
3	C1-N2-C3-C4 52°; N2-C1-C13-C14 -121°	1.58
4	C1-N2-C3-C4 -52°; N2-C1-C13-C14 109°	2.14
5	C1-N2-C3-C4 53°; N2-C1-C13-C14 119°	2.20

**C(=N/c1cccc2ccccc12)/c1nc[nH]n1**

conformer	shape	ΔE (kcal/mol)
1	C1-N2-C3-C4 -95°; N2-C1-C13-N14 -180°	0.00
2	C1-N2-C3-C4 99°; N2-C1-C13-N14 174°	0.02
3	C1-N2-C3-C4 -103°; N2-C1-C13-N14 6°	0.08